## Bond strengths (computed, isolated molecules, 298.15 K, ±0.5 kcal/mol)

### CC(=O)NC1CC(C=O)C(=O)O1

bond: radicals formed, bond dissociation enthalpy (kcal/mol)
C-C: [CH3] + O=[C]NC1CC(C=O)C(=O)O1, 89.8
C-N: C[C]=O + [NH]C1CC(C=O)C(=O)O1, 97.9
C-N: CC([NH])=O + O=CC1C[CH]OC1=O, 98.9
C-C: CC(=O)NC1C[CH]C(=O)O1 + [CH]=O, 79.0
C-H: [CH2]C(=O)NC1CC(C=O)C(=O)O1 + [H], 98.5
N-H: CC(=O)[N]C1CC(C=O)C(=O)O1 + [H], 109.1
C-H: CC(=O)N[C]1CC(C=O)C(=O)O1 + [H], 97.7
C-H: CC(=O)NC1[CH]C(C=O)C(=O)O1 + [H], 100.7
C-H: CC(=O)NC1C[C](C=O)C(=O)O1 + [H], 89.5
C-H: CC(=O)NC1CC([C]=O)C(=O)O1 + [H], 92.8

### CCOC(=O)NCOC

C-C: [CH3] + [CH2]OC(=O)NCOC, 90.3
C-O: [CH2]C + COCNC([O])=O, 89.9
C-O: CC[O] + COCN[C]=O, 99.9
C-N: CCO[C]=O + COC[NH], 102.4
C-N: CCOC([NH])=O + [CH2]OC, 96.9
C-O: [CH2]NC(=O)OCC + C[O], 83.5
C-O: CCOC(=O)NC[O] + [CH3], 84.7
C-H: [CH2]COC(=O)NCOC + [H], 102.9
C-H: C[CH]OC(=O)NCOC + [H], 97.8
N-H: CCOC(=O)[N]COC + [H], 109.4
C-H: CCOC(=O)N[CH]OC + [H], 95.7
C-H: [CH2]OCNC(=O)OCC + [H], 96.7

### CCOc1cnn[nH]1

C-C: [CH3] + [CH2]Oc1cnn[nH]1, 91.0
C-O: [CH2]C + [O]c1cnn[nH]1, 59.5
C-O: CC[O] + [c]1cnn[nH]1, 108.1
C-H: [CH2]COc1cnn[nH]1 + [H], 103.1
C-H: C[CH]Oc1cnn[nH]1 + [H], 97.9
C-H: CCOc1[c]nn[nH]1 + [H], 120.0
N-H: CCOC1=CN=N[N]1 + [H], 93.0

### C#CC(=O)C(=O)CN

C-C: [C]#C + NCC(=O)[C]=O, 112.6
C-C: C#C[C]=O + NC[C]=O, 70.5
C-C: C#CC(=O)[C]=O + [CH2]N, 76.7
C-N: C#CC(=O)C([CH2])=O + [NH2], 78.8
C-H: [C]#CC(=O)C(=O)CN + [H], 132.8
C-H: C#CC(=O)C(=O)[CH]N + [H], 71.2
N-H: C#CC(=O)C(=O)C[NH] + [H], 100.9

### CS(=O)(=O)C(C#N)CCCO

C-S: [CH3] + N#CC(CCCO)[S](=O)=O, 73.8
C-S: C[S](=O)=O + N#C[CH]CCCO, 61.0
C-C: CS(=O)(=O)[CH]CCCO + [C]#N, 114.8
C-C: CS(=O)(=O)[CH]C#N + [CH2]CCO, 88.8
C-C: [CH2]C(C#N)S(C)(=O)=O + [CH2]CO, 92.6
C-C: [CH2]CC(C#N)S(C)(=O)=O + [CH2]O, 89.1
C-O: [CH2]CCC(C#N)S(C)(=O)=O + [OH], 96.5
C-H: [CH2]S(=O)(=O)C(C#N)CCCO + [H], 105.1
C-H: CS(=O)(=O)[C](C#N)CCCO + [H], 92.0
C-H: CS(=O)(=O)C(C#N)[CH]CCO + [H], 97.5
C-H: CS(=O)(=O)C(C#N)C[CH]CO + [H], 99.2
C-H: CS(=O)(=O)C(C#N)CC[CH]O + [H], 94.2
O-H: CS(=O)(=O)C(C#N)CCC[O] + [H], 107.3

### C#CCC(=O)N(C)CCO

C-C: [C]#C + [CH2]C(=O)N(C)CCO, 120.5
C-C: C#C[CH2] + CN([C]=O)CCO, 74.5
C-N: C#CC[C]=O + C[N]CCO, 91.6
C-N: C#CCC(=O)[N]CCO + [CH3], 89.2
C-N: C#CCC(=O)[N]C + [CH2]CO, 92.1
C-C: C#CCC(=O)N([CH2])C + [CH2]O, 82.1
C-O: C#CCC(=O)N(C)C[CH2] + [OH], 96.7
C-H: [C]#CCC(=O)N(C)CCO + [H], 133.6
C-H: C#C[CH]C(=O)N(C)CCO + [H], 87.5
C-H: C#CCC(=O)N([CH2])CCO + [H], 93.2
C-H: C#CCC(=O)N(C)[CH]CO + [H], 94.3
C-H: C#CCC(=O)N(C)C[CH]O + [H], 92.3
O-H: C#CCC(=O)N(C)CC[O] + [H], 105.8

### CN=COC

C-N: [CH3] + COC=[N], 81.4
C-O: [CH]=NC + C[O], 97.3
C-O: CN=C[O] + [CH3], 74.9
C-H: [CH2]N=COC + [H], 90.8
C-H: CN=[C]OC + [H], 102.4
C-H: [CH2]OC=NC + [H], 99.0